Isomers, computed (gas phase, 298.15 K):

**C18H18F4NP (±0.3 kcal/mol)**

{"isomer": "CNc1ccccc1/C=C/c1cccc(F)c1[P@](C)CC(F)(F)F", "delta_h_relative_to_the_lowest_isomer_listed_kcal_per_mol": 2.3}
{"isomer": "CNc1ccccc1/C=C\\c1cccc(F)c1[P@](C)CC(F)(F)F", "delta_h_relative_to_the_lowest_isomer_listed_kcal_per_mol": 0.0}

**C8H12BrNOS2 (±0.2 kcal/mol)**

{"isomer": "C[C@H]1C[C@H](C(N)=O)[C@]2(Br)SSC[C@@H]12", "delta_h_relative_to_the_lowest_isomer_listed_kcal_per_mol": 10.0}
{"isomer": "C[C@H]1C[C@H](C(N)=O)[C@@]2(Br)SSC[C@H]12", "delta_h_relative_to_the_lowest_isomer_listed_kcal_per_mol": 7.5}
{"isomer": "C[C@H]1C[C@H](C(N)=O)[C@]2(Br)SSC[C@H]12", "delta_h_relative_to_the_lowest_isomer_listed_kcal_per_mol": 3.3}
{"isomer": "C[C@H]1C[C@@H](C(N)=O)[C@]2(Br)SSC[C@H]12", "delta_h_relative_to_the_lowest_isomer_listed_kcal_per_mol": 0.0}

**C7H11FOS (±0.2 kcal/mol)**

{"isomer": "C=C[C@H](CCO)S/C=C/F", "delta_h_relative_to_the_lowest_isomer_listed_kcal_per_mol": 0.2}
{"isomer": "C=C[C@H](CCO)S/C=C\\F", "delta_h_relative_to_the_lowest_isomer_listed_kcal_per_mol": 0.0}

**C5H8OSi (±0.17 kcal/mol)**

{"isomer": "O=C/C=C\\C=C/[SiH3]", "delta_h_relative_to_the_lowest_isomer_listed_kcal_per_mol": 4.5}
{"isomer": "O=C/C=C\\C=C\\[SiH3]", "delta_h_relative_to_the_lowest_isomer_listed_kcal_per_mol": 2.7}
{"isomer": "O=C/C=C/C=C\\[SiH3]", "delta_h_relative_to_the_lowest_isomer_listed_kcal_per_mol": 1.4}
{"isomer": "O=C/C=C/C=C/[SiH3]", "delta_h_relative_to_the_lowest_isomer_listed_kcal_per_mol": 0.0}

**C13H17N3O4S (±0.3 kcal/mol)**

{"isomer": "C#Cc1nc(NC(C)(C)C[C@H]2C[C@@H]([N+](=O)[O-])OCO2)cs1", "delta_h_relative_to_the_lowest_isomer_listed_kcal_per_mol": 3.1}
{"isomer": "C#Cc1nc(NC(C)(C)C[C@H]2C[C@H]([N+](=O)[O-])OCO2)cs1", "delta_h_relative_to_the_lowest_isomer_listed_kcal_per_mol": 0.0}

**C12H12N2O2 (±0.7 kcal/mol)**

{"isomer": "CC(=O)Nc1cc(-c2ccc(C)cc2)no1", "delta_h_relative_to_the_lowest_isomer_listed_kcal_per_mol": 23.6}
{"isomer": "COC(=O)c1cc(Cc2ccccc2)[nH]n1", "delta_h_relative_to_the_lowest_isomer_listed_kcal_per_mol": 14.5}
{"isomer": "CC(=O)Oc1cc(Cc2ccccc2)[nH]n1", "delta_h_relative_to_the_lowest_isomer_listed_kcal_per_mol": 13.9}
{"isomer": "COC(=O)c1cc(Cc2ccccc2)n[nH]1", "delta_h_relative_to_the_lowest_isomer_listed_kcal_per_mol": 12.4}
{"isomer": "CC(=O)Oc1nc(Cc2ccccc2)c[nH]1", "delta_h_relative_to_the_lowest_isomer_listed_kcal_per_mol": 0.0}

**C7H7ClN2O (±0.5 kcal/mol)**

{"isomer": "O=N[C@H](Cl)Cc1ccncc1", "delta_h_relative_to_the_lowest_isomer_listed_kcal_per_mol": 77.0}
{"isomer": "O/N=C(\\CCl)c1ccncc1", "delta_h_relative_to_the_lowest_isomer_listed_kcal_per_mol": 60.4}
{"isomer": "O/N=C(\\Cl)Cc1ccncc1", "delta_h_relative_to_the_lowest_isomer_listed_kcal_per_mol": 59.0}
{"isomer": "ClCc1nccc([C@H]2CO2)n1", "delta_h_relative_to_the_lowest_isomer_listed_kcal_per_mol": 50.7}
{"isomer": "NC(=O)c1cccnc1CCl", "delta_h_relative_to_the_lowest_isomer_listed_kcal_per_mol": 8.5}
{"isomer": "NC(=O)Nc1ccc(Cl)cc1", "delta_h_relative_to_the_lowest_isomer_listed_kcal_per_mol": 0.0}

**C5H10FP (±0.3 kcal/mol)**

{"isomer": "FC[P@H]C1CCC1", "delta_h_relative_to_the_lowest_isomer_listed_kcal_per_mol": 25.3}
{"isomer": "CP(C)[C@H]1C[C@@H]1F", "delta_h_relative_to_the_lowest_isomer_listed_kcal_per_mol": 16.8}
{"isomer": "CP(C)C/C=C\\F", "delta_h_relative_to_the_lowest_isomer_listed_kcal_per_mol": 8.5}
{"isomer": "F[P@H]CC1CCC1", "delta_h_relative_to_the_lowest_isomer_listed_kcal_per_mol": 0.0}